**Reaction enthalpies from bond strengths (computed, isolated molecules, 298.15 K, bond dissociation enthalpies in kJ/mol, machine-learned potential, ±2 kJ/mol)**

C#CCC(=O)CCC=O + C -> CCC(=O)CCC=O + C#C: ΔH 21.8 kJ/mol
  broken: C-C in C#CCC(=O)CCC=O 497.0, C-H in C 438.0
  formed: C-C in CCC(=O)CCC=O 356.0, C-H in C#C 557.2